**Calculated bond strengths of Cc1ccc([SiH3])o1 (isolated molecules, 298.15 K, ±0.4 kcal/mol)**

bond  radicals formed             bond dissociation enthalpy (kcal/mol)
C-H   [CH2]c1ccc([SiH3])o1 + [H]  86.9
Si-H  Cc1ccc([SiH2])o1 + [H]      90.3
C-Si  Cc1cc[c]o1 + [SiH3]         107.3
C-C   [CH3] + [SiH3]c1cc[c]o1     112.7
C-H   Cc1c[c]c([SiH3])o1 + [H]    119.2
C-H   Cc1[c]cc([SiH3])o1 + [H]    119.8